## Enthalpies of isomers (calculated, isolated molecules, 298.15 K)

### C11H12O2 (±0.6 kcal/mol)

isomer: ΔH relative to the lowest isomer listed (kcal/mol)
- Cc1ccc(/C=C/CC(=O)O)cc1: 0.0
- CC(=O)C(=O)Cc1ccc(C)cc1: 8.0
- C=C(O)CO/C=C\c1ccccc1: 39.6

### C15H18BNO5 (±0.3 kcal/mol)

- O=C(c1[nH]cc2cccc(CCO)c12)[C@]1(B(O)O)C[C@H]1CO: 0.0
- O=C(c1[nH]cc2cccc(CCO)c12)[C@]1(B(O)O)C[C@@H]1CO: 0.8

### C5H9NO4S2 (±0.2 kcal/mol)

- C[S@](=O)[C@@H]1C(=O)N[C@H]1S(C)(=O)=O: 0.0
- C[S@](=O)[C@H]1C(=O)N[C@@H]1S(C)(=O)=O: 1.0
- C[S@](=O)[C@@H]1C(=O)N[C@@H]1S(C)(=O)=O: 2.2
- C[S@](=O)[C@H]1C(=O)N[C@H]1S(C)(=O)=O: 3.7

### C8H15NO2 (±0.5 kcal/mol)

- CC(C)(C)[C@H](O)/C=C\C(N)=O: 0.0
- CC(=O)CC/C(=N/O)C(C)C: 34.6
- CC[C@H]1CCC[C@@H]([N+](=O)[O-])C1: 53.0

### C8H14N2O (±0.5 kcal/mol)

- CC(=O)NCCCCCC#N: 0.0
- CC(=O)NC/N=C/CC1CC1: 31.5

### C13H18O (±0.2 kcal/mol)

- Cc1ccc([C@H](O)/C=C/C(C)C)cc1: 0.0
- Cc1ccc([C@H](O)/C=C\C(C)C)cc1: 1.6

### C11H13NO (±0.6 kcal/mol)

- C=Cc1cccc(NCC(C)=O)c1: 0.0
- O=CCNc1cccc(C2CC2)c1: 15.2

### C4H7BrO (±0.16 kcal/mol)

- OC/C=C/CBr: 0.0
- OC/C=C\CBr: 1.7